Calculated conformers (gas phase, atoms numbered as in the SMILES, hydrogens last, ±0.1 kcal/mol)

**CC(=O)O[C@@H]1CCC(=O)[C@@H](N)C1**

| conformer | shape | energy above the lowest (kcal/mol) |
| --- | --- | --- |
| 1 | C1-C2-O4-C5 180°; C2-O4-C5-C6 -81°; C8-C10-N11-H22 59° | 0.00 |
| 2 | C1-C2-O4-C5 -180°; C2-O4-C5-C6 -81°; C8-C10-N11-H22 -18°; hydrogen bond N11-H···O9 2.17 Å | 0.42 |
| 3 | C1-C2-O4-C5 -179°; C2-O4-C5-C6 -158°; C8-C10-N11-H22 -24° | 0.65 |
| 4 | C1-C2-O4-C5 179°; C2-O4-C5-C6 -159°; C8-C10-N11-H22 168° | 1.89 |
| 5 | C1-C2-O4-C5 -178°; C2-O4-C5-C6 -76°; C8-C10-N11-H22 -32° | 3.66 |

**CC(=O)O[C@@H]1CCC(=O)[C@H](N)C1**

| conformer | shape | energy above the lowest (kcal/mol) |
| --- | --- | --- |
| 1 | C1-C2-O4-C5 180°; C2-O4-C5-C6 -81°; C8-C10-N11-H22 52° | 0.00 |
| 2 | C1-C2-O4-C5 -179°; C2-O4-C5-C6 -155°; C8-C10-N11-H22 -61° | 0.28 |
| 3 | C1-C2-O4-C5 -180°; C2-O4-C5-C6 -81°; C8-C10-N11-H22 23° | 0.47 |
| 4 | C1-C2-O4-C5 -179°; C2-O4-C5-C6 -81°; C8-C10-N11-H22 44° | 3.44 |
| 5 | C1-C2-O4-C5 -179°; C2-O4-C5-C6 -164°; C8-C10-N11-H22 -68° | 3.56 |

**CC(=O)O[C@@H]1CCC(=O)[C@H](S)C1**

| conformer | shape | energy above the lowest (kcal/mol) |
| --- | --- | --- |
| 1 | C1-C2-O4-C5 -180°; C2-O4-C5-C6 -81°; C8-C10-S11-H22 2° | 0.00 |
| 2 | C1-C2-O4-C5 -179°; C2-O4-C5-C6 -158°; C8-C10-S11-H22 0° | 0.08 |
| 3 | C1-C2-O4-C5 177°; C2-O4-C5-C6 -82°; C8-C10-S11-H22 74° | 0.51 |
| 4 | C1-C2-O4-C5 -180°; C2-O4-C5-C6 -158°; C8-C10-S11-H22 179° | 0.92 |
| 5 | C1-C2-O4-C5 179°; C2-O4-C5-C6 -81°; C8-C10-S11-H22 178° | 1.02 |